A relaxed molecule: calculated positions (Å); atoms in the order of the SMILES, hydrogens last

## CSCC(=O)/C=C\c1ccc(F)cc1

Double bonds: C4=O5, C6=C7
Aromatic bonds: C8:C9, C8:C14, C9:C10, C10:C11, C11:C13, C13:C14

Angles: C1–S2–C3 100°, S2–C3–C4 107°, C3–C4–O5 121°, C3–C4–C6 118°, O5–C4–C6 120°, C4–C6–C7 126°, C6–C7–C8 127°, C7–C8–C9 122°, C7–C8–C14 119°, C9–C8–C14 119°, C8–C9–C10 121°, C9–C10–C11 119°, C10–C11–F12 119°, C10–C11–C13 122°, F12–C11–C13 119°, C11–C13–C14 118°, C8–C14–C13 121°

atom x y z
C1 -2.761 -0.156 -3.279
S2 -1.110 0.444 -2.882
C3 -1.179 0.356 -1.074
C4 -1.196 -1.107 -0.704
O5 -2.250 -1.697 -0.550
C6 0.095 -1.850 -0.684
C7 1.189 -1.518 0.015
C8 1.325 -0.395 0.954
C9 0.278 -0.002 1.793
C10 0.425 1.067 2.668
C11 1.636 1.733 2.699
F12 1.787 2.765 3.543
C13 2.705 1.363 1.901
C14 2.542 0.290 1.037
H15 -3.517 0.516 -2.879
H16 -2.918 -1.158 -2.889
H17 -2.829 -0.171 -4.364
H18 -0.288 0.864 -0.717
H19 -2.075 0.853 -0.706
H20 0.098 -2.762 -1.268
H21 2.066 -2.145 -0.096
H22 -0.652 -0.554 1.783
H23 -0.374 1.375 3.325
H24 3.636 1.905 1.966
H25 3.367 -0.017 0.407